## Computed bonds broken and formed (gas phase, 298.15 K, bond dissociation enthalpies in kcal/mol, ±0.5 kcal/mol)

COCOC(=O)C(N)Cc1ccccc1 + BrBr (bromine) → COCOC(=O)C(N)Br + BrCc1ccccc1
Broken: C-C in COCOC(=O)C(N)Cc1ccccc1 60.2, Br-Br in BrBr (bromine) 46.0
Formed: C-Br in COCOC(=O)C(N)Br 53.9, C-Br in BrCc1ccccc1 58.5
ΔH = 106.2 - 112.4 = -6.2 kcal/mol

COCOC(=O)C(N)F + C (methane) → COCOC + NC(F)C=O
Broken: O-C in COCOC(=O)C(N)F 97.1, C-H in C (methane) 104.7
Formed: O-C in COCOC 83.1, C-H in NC(F)C=O 89.8
ΔH = 201.8 - 172.9 = 28.9 kcal/mol

COCOC(=O)C(N)N + BrBr (bromine) → NBr + COCOC(=O)C(N)Br
Broken: N-C in COCOC(=O)C(N)N 69.4, Br-Br in BrBr (bromine) 46.0
Formed: N-Br in NBr 52.1, C-Br in COCOC(=O)C(N)Br 53.9
ΔH = 115.4 - 106.0 = 9.4 kcal/mol